## Proton affinities (calculated, gas phase, 298.15 K, machine-learned potential, ±0.02 eV)

### C=CC(OCC=CC(=O)O)OC(C)=O

ion formed: atom | proton affinity (eV)
C=CC(OCC=CC(O)=[OH+])OC(C)=O: O | 9.231
C=CC(OCC=CC(=O)O)OC(C)=[OH+]: O | 8.906

### CN(C)c1nc2ccc(C(N)=O)cc2[nH]1

CN(C)c1[nH]c2cc(C(N)=O)ccc2[nH+]1: N | 10.170
CN(C)c1nc2ccc(C(N)=[OH+])cc2[nH]1: O | 9.752
C[NH+](C)c1nc2ccc(C(N)=O)cc2[nH]1: N | 9.146

### C=CCCC(O)CO

C=CCCC(O)C[OH2+]: O | 8.757
C=CCCC([OH2+])CO: O | 8.731

### CC(C)(C)COc1cccc(C(=O)O)c1

CC(C)(C)COc1cccc(C(O)=[OH+])c1: O | 8.684
CC(C)(C)C[OH+]c1cccc(C(=O)O)c1: O | 8.300

### CC(C)c1ccnc(S)c1

CC(C)c1cc[nH+]c(S)c1: N | 9.765
CC(C)c1ccnc([SH2+])c1: S | 8.255

### CN(C)C1=NNCC1

CN(C)C1=[NH+]NCC1: N | 10.139
CN(C)C1=N[NH2+]CC1: N | 9.995

### COC(=O)C(CO)CSC

COC(=O)C(CO)C[SH+]C: S | 9.020
COC(=[OH+])C(CO)CSC: O | 9.013
C[OH+]C(=O)C(CO)CSC: O | 8.375